Isomers, calculated (gas phase, 298.15 K, from a machine-learned potential, ±0.9 kJ/mol)

**C5H10O3Si**

{"isomer": "O=C(O)[C@@H](C[SiH3])[C@@H]1CO1", "enthalpy_above_the_lowest_of_these_kj_per_mol": 0}
{"isomer": "O=C(O)[C@@H](C[SiH3])[C@H]1CO1", "enthalpy_above_the_lowest_of_these_kj_per_mol": 0}

**C10H10ClNO2S**

{"isomer": "C[S@@](=O)[C@H]1NC(=O)[C@H]1c1ccc(Cl)cc1", "enthalpy_above_the_lowest_of_these_kj_per_mol": 5}
{"isomer": "C[S@@](=O)[C@@H]1NC(=O)[C@@H]1c1ccc(Cl)cc1", "enthalpy_above_the_lowest_of_these_kj_per_mol": 2}
{"isomer": "C[S@@](=O)[C@@H]1NC(=O)[C@H]1c1ccc(Cl)cc1", "enthalpy_above_the_lowest_of_these_kj_per_mol": 1}
{"isomer": "C[S@@](=O)[C@H]1NC(=O)[C@@H]1c1ccc(Cl)cc1", "enthalpy_above_the_lowest_of_these_kj_per_mol": 0}